**Isomers, calculated (isolated molecules, 298.15 K)**

**C12H19FN4O3 (±4 kJ/mol)**

isomer: enthalpy above the lowest of these (kJ/mol)
CN[C@]12CCC[C@@]1([C@H](O)OCc1c[nH]cn1)O[C@H](F)N2: 0
CC(C)(C)CC(C)(C)c1c(F)nnnc1OC[N+](=O)[O-]: 423

**C16H23N4PSSi (±1.4 kJ/mol)**

CSc1ccc(P(C)C)c([Si](C)(C)C)c1/N=C/c1cnncn1: 0
CSc1ccc(P(C)C)c([Si](C)(C)C)c1/N=C\c1cnncn1: 12

**C10H17BrF3NOS (±1.1 kJ/mol)**

CN(C)[C@]1(Br)CC[C@](S)(C(F)(F)F)C[C@@H](O)C1: 0
CN(C)[C@]1(Br)CC[C@](S)(C(F)(F)F)C[C@H](O)C1: 1
CN(C)[C@]1(Br)CC[C@@](S)(C(F)(F)F)C[C@@H](O)C1: 1
CN(C)[C@]1(Br)CC[C@@](S)(C(F)(F)F)C[C@H](O)C1: 5